Computed proton affinities of COC1CC(C(F)(F)F)CCC1=O (isolated molecules, 298.15 K, from a machine-learned potential, ±2 kJ/mol)

{"ion_formed": "COC1CC(C(F)(F)F)CCC1=[OH+]", "atom": "O", "proton_affinity_kj_per_mol": 841}
{"ion_formed": "C[OH+]C1CC(C(F)(F)F)CCC1=O", "atom": "O", "proton_affinity_kj_per_mol": 832}